# Reaction enthalpies from bond strengths (calculated, isolated molecules, 298.15 K, bond dissociation enthalpies in kJ/mol, ±2 kJ/mol)

CC(=O)C1CC1C=CC1CCC1 + S → SC=CC1CCC1 + CC(=O)C1CC1: ΔH 26 kJ/mol
  broken: C-C in CC(=O)C1CC1C=CC1CCC1 467, S-H in S 380
  formed: C-S in SC=CC1CCC1 363, C-H in CC(=O)C1CC1 458